Computed electron affinities of radicals (gas phase, 298.15 K, ±0.5 kcal/mol):

radical,anion,electron affinity (kcal/mol)
[CH2]C(=O)NCC(=O)CF,[CH2-]C(=O)NCC(=O)CF,46.0
[CH2]C(=O)NCC(=O)CS,[CH2-]C(=O)NCC(=O)CS,47.2
CC(=O)N[CH]C(=O)CF,CC(=O)N[CH-]C(=O)CF,47.4
CC(=O)NCC(=O)[CH]S,CC(=O)NCC(=O)[CH-]S,50.4
CC(=O)N[CH]C(=O)CS,CC(=O)N[CH-]C(=O)CS,50.4
CC(=O)NCC(=O)[CH]F,CC(=O)NCC(=O)[CH-]F,52.6
[CH2]C(=O)NCC(=O)C[N+](=O)[O-],[CH2-]C(=O)NCC(=O)C[N+](=O)[O-],55.0
CC(=O)N[CH]C(=O)C[N+](=O)[O-],CC(=O)N[CH-]C(=O)C[N+](=O)[O-],56.5
CC(=O)NCC(=O)C[S],CC(=O)NCC(=O)C[S-],70.2
CC(=O)[N]CC(=O)CF,CC(=O)[N-]CC(=O)CF,74.8
CC(=O)[N]CC(=O)CS,CC(=O)[N-]CC(=O)CS,79.4
CC(=O)[N]CC(=O)C[N+](=O)[O-],CC(=O)[N-]CC(=O)C[N+](=O)[O-],82.7